**Conformers (calculated, gas phase, atoms numbered as in the SMILES, hydrogens last, ±0.1 kcal/mol)**

**NC(=O)[C@H]1N[C@@H]1C(F)(F)F**

{"conformer": "1", "shape": "H11-N1-C2-O3 -3°; N1-C2-C4-N5 158°; N5-C6-C7-F8 81°; hydrogen bond N5-H···O3 2.30 Å", "relative_energy_kcal_per_mol": 0.00}
{"conformer": "2", "shape": "H11-N1-C2-O3 -167°; N1-C2-C4-N5 -8°; N5-C6-C7-F8 -157°", "relative_energy_kcal_per_mol": 0.94}

**NC(=O)[C@H]1N[C@@H]1C1CCC1**

{"conformer": "1", "shape": "H11-N1-C2-O3 -4°; N1-C2-C4-N5 159°; N5-C6-C7-C8 92°; hydrogen bond N5-H···O3 2.29 Å", "relative_energy_kcal_per_mol": 0.00}
{"conformer": "2", "shape": "H11-N1-C2-O3 -6°; N1-C2-C4-N5 -9°; N5-C6-C7-C8 87°", "relative_energy_kcal_per_mol": 0.02}
{"conformer": "3", "shape": "H11-N1-C2-O3 -7°; N1-C2-C4-N5 -8°; N5-C6-C7-C8 -154°", "relative_energy_kcal_per_mol": 0.60}
{"conformer": "4", "shape": "H11-N1-C2-O3 -8°; N1-C2-C4-N5 -10°; N5-C6-C7-C8 88°", "relative_energy_kcal_per_mol": 0.69}